Electron affinities of radicals, computed (gas phase, 298.15 K, from a machine-learned potential, ±0.02 eV)

radical: anion, electron affinity (eV)
- OC[N]c1cnco1: OC[N-]c1cnco1, 1.893
- OC[N]Cc1cnno1: OC[N-]Cc1cnno1, 2.039
- [O]CNC1NCCO1: [O-]CNC1NCCO1, 2.195
- [O]CNc1cnco1: [O-]CNc1cnco1, 2.599
- [O]N(CO)c1nnno1: [O-]N(CO)c1nnno1, 2.610
- [O]CNCc1cnno1: [O-]CNCc1cnno1, 2.616
- [O]CN(O)c1nnno1: [O-]CN(O)c1nnno1, 3.709